## Computed bonds broken and formed (gas phase, 298.15 K, bond dissociation enthalpies in kJ/mol, ±1.9 kJ/mol)

CCSCN(C)C + C -> CSCN(C)C + CC; broken S-C in CCSCN(C)C 300.6, C-H in C 438.0; formed S-C in CSCN(C)C 302.8, C-H in CC 422.8; ΔH 738.6 - 725.6 = 13.0 kJ/mol